# Conformers, calculated (gas phase, atoms numbered as in the SMILES, hydrogens last, ±0.1 kcal/mol)

## CS[C@H]1O[C@@H]1C(C)C

{"conformer": "1", "shape": "C1-S2-C3-O4 76°; O4-C5-C6-C7 73°", "energy_above_the_lowest_kcal_per_mol": 0.00}
{"conformer": "2", "shape": "C1-S2-C3-O4 81°; O4-C5-C6-C7 -168°", "energy_above_the_lowest_kcal_per_mol": 0.63}
{"conformer": "3", "shape": "C1-S2-C3-O4 78°; O4-C5-C6-C7 -51°", "energy_above_the_lowest_kcal_per_mol": 0.71}
{"conformer": "4", "shape": "C1-S2-C3-O4 -158°; O4-C5-C6-C7 74°", "energy_above_the_lowest_kcal_per_mol": 2.12}
{"conformer": "5", "shape": "C1-S2-C3-O4 -168°; O4-C5-C6-C7 71°", "energy_above_the_lowest_kcal_per_mol": 2.98}

## CS[C@H]1O[C@H]1C1CC1

{"conformer": "1", "shape": "C1-S2-C3-O4 81°; O4-C5-C6-C7 -171°", "energy_above_the_lowest_kcal_per_mol": 0.00}
{"conformer": "2", "shape": "C1-S2-C3-O4 90°; O4-C5-C6-C7 -55°", "energy_above_the_lowest_kcal_per_mol": 0.25}
{"conformer": "3", "shape": "C1-S2-C3-O4 -154°; O4-C5-C6-C7 -170°", "energy_above_the_lowest_kcal_per_mol": 1.68}
{"conformer": "4", "shape": "C1-S2-C3-O4 180°; O4-C5-C6-C7 41°", "energy_above_the_lowest_kcal_per_mol": 5.07}

## CS[C@H]1O[C@@H]1C1CC1

{"conformer": "1", "shape": "C1-S2-C3-O4 80°; O4-C5-C6-C7 -24°", "energy_above_the_lowest_kcal_per_mol": 0.00}
{"conformer": "2", "shape": "C1-S2-C3-O4 79°; O4-C5-C6-C7 169°", "energy_above_the_lowest_kcal_per_mol": 0.53}
{"conformer": "3", "shape": "C1-S2-C3-O4 -169°; O4-C5-C6-C7 47°", "energy_above_the_lowest_kcal_per_mol": 2.09}
{"conformer": "4", "shape": "C1-S2-C3-O4 -165°; O4-C5-C6-C7 168°", "energy_above_the_lowest_kcal_per_mol": 2.66}

## CS[C@H]1O[C@H]1C=O

{"conformer": "1", "shape": "C1-S2-C3-O4 80°; O4-C5-C6-O7 -157°", "energy_above_the_lowest_kcal_per_mol": 0.00}
{"conformer": "2", "shape": "C1-S2-C3-O4 -162°; O4-C5-C6-O7 -163°", "energy_above_the_lowest_kcal_per_mol": 1.57}
{"conformer": "3", "shape": "C1-S2-C3-O4 -152°; O4-C5-C6-O7 -168°", "energy_above_the_lowest_kcal_per_mol": 1.58}